Computed conformers (gas phase, atoms numbered as in the SMILES, hydrogens last, machine-learned potential, ±0.4 kJ/mol)

**O=C(Cc1ccc(Cl)cc1)OO**

| conformer | shape | relative energy (kJ/mol) |
| --- | --- | --- |
| 1 | O1-C2-C3-C4 -71°; C2-C3-C4-C5 70°; O1-C2-O11-O12 1°; C2-O11-O12-H19 0°; hydrogen bond O12-H···O1 1.85 Å | 0.0 |
| 2 | O1-C2-C3-C4 72°; C2-C3-C4-C5 -76°; O1-C2-O11-O12 -1°; C2-O11-O12-H19 0°; hydrogen bond O12-H···O1 1.85 Å | 0.0 |
| 3 | O1-C2-C3-C4 103°; C2-C3-C4-C5 -57°; O1-C2-O11-O12 178°; C2-O11-O12-H19 108° | 24.0 |

19
O=C(Cc1ccc(Cl)cc1)OO conformer 1, 0.0 kJ/mol
O -1.5565 -1.9995 1.1776
C -0.3580 -1.8652 1.1898
C 0.4017 -0.6031 1.4898
C 0.2566 0.3842 0.3572
C -0.9658 1.0106 0.1171
C -1.1061 1.9092 -0.9313
C -0.0116 2.1810 -1.7428
Cl -0.1785 3.3064 -3.0458
C 1.2122 1.5661 -1.5248
C 1.3375 0.6662 -0.4725
O 0.4832 -2.8726 0.9008
O -0.2517 -4.0641 0.5755
H -0.0168 -0.1959 2.4090
H 1.4489 -0.8428 1.6564
H -1.8151 0.7877 0.7480
H -2.0505 2.3967 -1.1210
H 2.0501 1.7882 -2.1680
H 2.2889 0.1815 -0.2990
H -1.1685 -3.7348 0.6839

19
O=C(Cc1ccc(Cl)cc1)OO conformer 2, 0.0 kJ/mol
O 2.5109 1.0600 -0.6092
C 1.4941 1.6351 -0.3098
C 0.1267 1.4032 -0.8905
C -0.4298 0.0887 -0.4009
C 0.0324 -1.1143 -0.9321
C -0.4606 -2.3276 -0.4722
C -1.4226 -2.3317 0.5299
Cl -2.0474 -3.8395 1.1028
C -1.8931 -1.1466 1.0766
C -1.3897 0.0607 0.6067
O 1.4536 2.5799 0.6457
O 2.7549 2.7614 1.2287
H -0.5284 2.2255 -0.6140
H 0.2416 1.3899 -1.9732
H 0.7878 -1.1036 -1.7059
H -0.1074 -3.2613 -0.8830
H -2.6392 -1.1715 1.8564
H -1.7503 0.9881 1.0309
H 3.2667 2.1035 0.7131

19
O=C(Cc1ccc(Cl)cc1)OO conformer 3, 24.0 kJ/mol
O -2.4399 -2.3222 0.3153
C -2.0890 -1.2332 0.6626
C -0.7927 -0.9119 1.3593
C 0.1939 -0.2916 0.3968
C 0.5576 -0.9720 -0.7652
C 1.4678 -0.4209 -1.6575
C 2.0187 0.8237 -1.3809
Cl 3.1549 1.5164 -2.4860
C 1.6723 1.5197 -0.2313
C 0.7574 0.9562 0.6509
O -2.9386 -0.1997 0.3527
O -2.4529 1.0665 0.8539
H -0.9663 -0.2465 2.1997
H -0.4179 -1.8655 1.7246
H 0.1233 -1.9406 -0.9769
H 1.7505 -0.9467 -2.5570
H 2.1122 2.4857 -0.0333
H 0.4797 1.4952 1.5468
H -2.1911 1.4871 0.0252

**CC(=O)c1nccc(/C=N\O)n1**

| conformer | shape | relative energy (kJ/mol) |
| --- | --- | --- |
| 1 | C1-C2-C4-N5 0°; C7-C8-C9-N10 -180°; C9-N10-O11-H19 0°; hydrogen bond O11-H···N12 1.75 Å | 0.0 |
| 2 | C1-C2-C4-N5 1°; C7-C8-C9-N10 -1°; C9-N10-O11-H19 -180° | 4.7 |
| 3 | C1-C2-C4-N5 -179°; C7-C8-C9-N10 1°; C9-N10-O11-H19 180° | 5.7 |
| 4 | C1-C2-C4-N5 179°; C7-C8-C9-N10 -179°; C9-N10-O11-H19 0°; hydrogen bond O11-H···N12 1.75 Å | 6.3 |

19
CC(=O)c1nccc(/C=N\O)n1 conformer 1, 0.0 kJ/mol
C -0.3991 -3.2408 -0.1764
C 0.0561 -1.9550 -0.8000
O 0.5375 -1.8822 -1.9049
C -0.1093 -0.6928 0.0267
N -0.6382 -0.8196 1.2391
C -0.7730 0.3128 1.9425
C -0.3876 1.5428 1.4488
C 0.1603 1.5720 0.1619
C 0.5967 2.8263 -0.4409
N 1.1174 3.0273 -1.6061
O 1.3119 1.9705 -2.4297
N 0.2941 0.4423 -0.5439
H -1.4532 -3.1761 0.0878
H -0.2291 -4.0504 -0.8780
H 0.1427 -3.4173 0.7514
H -1.2057 0.2155 2.9291
H -0.5040 2.4466 2.0276
H 0.4804 3.7279 0.1449
H 1.0020 1.1500 -1.9798

19
CC(=O)c1nccc(/C=N\O)n1 conformer 2, 4.7 kJ/mol
C -3.5758 -0.1087 0.4019
C -2.4340 -0.5718 -0.4577
O -2.5849 -1.2574 -1.4400
C -1.0406 -0.1404 -0.0355
N -0.9566 0.6029 1.0714
C 0.2736 0.9708 1.4290
C 1.4043 0.6171 0.7091
C 1.2019 -0.1613 -0.4322
C 2.2388 -0.6611 -1.3514
N 3.5105 -0.5167 -1.3584
O 3.9922 0.2528 -0.3024
N -0.0305 -0.5396 -0.8002
H -3.5605 0.9748 0.5020
H -4.5066 -0.4416 -0.0450
H -3.4713 -0.5139 1.4076
H 0.3554 1.5710 2.3256
H 2.3862 0.9266 1.0174
H 1.8606 -1.2581 -2.1699
H 4.9373 0.2546 -0.4714

19
CC(=O)c1nccc(/C=N\O)n1 conformer 3, 5.7 kJ/mol
C -3.0137 0.1356 1.1583
C -1.7880 0.6180 1.8818
O -1.8280 1.1190 2.9793
C -0.4581 0.4561 1.1672
N 0.6340 0.8581 1.8226
C 1.7802 0.7069 1.1684
C 1.8625 0.1699 -0.1121
C 0.6648 -0.2190 -0.7047
C 0.4924 -0.8111 -2.0411
N 1.3381 -1.1172 -2.9518
O 2.6558 -0.8333 -2.6075
N -0.5023 -0.0716 -0.0518
H -3.8739 0.2702 1.8057
H -3.1444 0.6948 0.2329
H -2.9027 -0.9100 0.8773
H 2.6748 1.0281 1.6862
H 2.8055 0.0620 -0.6161
H -0.5321 -1.0315 -2.3078
H 3.1350 -1.1252 -3.3865

19
CC(=O)c1nccc(/C=N\O)n1 conformer 4, 6.3 kJ/mol
C 2.1115 -1.7738 -0.3636
C 1.0136 -1.5501 -1.3656
O 0.9552 -2.1316 -2.4204
C -0.0593 -0.5367 -1.0014
N -1.0241 -0.3227 -1.8896
C -1.9506 0.5718 -1.5404
C -1.9250 1.2444 -0.3299
C -0.8740 0.9541 0.5376
C -0.7696 1.6198 1.8342
N 0.1295 1.4858 2.7497
O 1.1485 0.6114 2.5316
N 0.0621 0.0548 0.1890
H 2.8002 -2.5106 -0.7630
H 2.6367 -0.8414 -0.1592
H 1.6974 -2.1226 0.5820
H -2.7383 0.7512 -2.2602
H -2.6851 1.9646 -0.0663
H -1.5424 2.3336 2.0858
H 1.0138 0.1979 1.6497

**FCc1cccc(/C=C/CCl)c1**

| conformer | shape | relative energy (kJ/mol) |
| --- | --- | --- |
| 1 | F1-C2-C3-C4 -173°; C6-C7-C8-C9 -173°; C8-C9-C10-Cl11 -117° | 0.0 |
| 2 | F1-C2-C3-C4 177°; C6-C7-C8-C9 -13°; C8-C9-C10-Cl11 -117° | 0.3 |
| 3 | F1-C2-C3-C4 172°; C6-C7-C8-C9 11°; C8-C9-C10-Cl11 -119° | 0.5 |
| 4 | F1-C2-C3-C4 -15°; C6-C7-C8-C9 169°; C8-C9-C10-Cl11 -117° | 0.7 |
| 5 | F1-C2-C3-C4 -6°; C6-C7-C8-C9 -11°; C8-C9-C10-Cl11 -116° | 0.7 |

**C=C[C@H]1CCC(=O)[C@H](C)C1**

| conformer | shape | relative energy (kJ/mol) |
| --- | --- | --- |
| 1 | C1-C2-C3-C4 11° | 0.0 |
| 2 | C1-C2-C3-C4 -136° | 0.0 |
| 3 | C1-C2-C3-C4 119° | 1.5 |
| 4 | C1-C2-C3-C4 119° | 2.3 |
| 5 | C1-C2-C3-C4 114° | 11.8 |

**CS(=O)(=O)[C@H]1C=CC=CC1=O**

| conformer | shape | relative energy (kJ/mol) |
| --- | --- | --- |
| 1 | C1-S2-C5-C6 170° | 0.0 |
| 2 | C1-S2-C5-C6 -71° | 11.0 |
| 3 | C1-S2-C5-C6 58° | 20.6 |

19
CS(=O)(=O)[C@H]1C=CC=CC1=O conformer 1, 0.0 kJ/mol
C -0.1204 -2.4415 -1.2545
S 0.8217 -0.9736 -1.0023
O 2.1929 -1.3464 -0.8169
O 0.4629 -0.0165 -2.0047
C 0.2450 -0.3345 0.6039
C 1.1933 0.7597 0.9721
C 0.7977 2.0388 0.9723
C -0.5736 2.4070 0.6524
C -1.5271 1.4871 0.4107
C -1.2201 0.0610 0.4773
O -2.0805 -0.8010 0.4274
H 0.2185 -2.8224 -2.2156
H -1.1773 -2.1984 -1.2748
H 0.1087 -3.1466 -0.4611
H 0.3249 -1.1873 1.2797
H 2.2138 0.4793 1.1868
H 1.4991 2.8230 1.2171
H -0.8264 3.4582 0.6258
H -2.5531 1.7542 0.2045

19
CS(=O)(=O)[C@H]1C=CC=CC1=O conformer 2, 11.0 kJ/mol
C 0.7219 -1.8198 -0.6364
S 1.6924 -0.7857 0.4134
O 1.9398 -1.4812 1.6347
O 2.7799 -0.2553 -0.3546
C 0.5946 0.6268 0.7667
C 0.4592 1.4476 -0.4717
C -0.7125 1.5400 -1.1170
C -1.9045 0.8715 -0.6168
C -1.9090 0.1936 0.5473
C -0.7100 0.1416 1.3920
O -0.7401 -0.2604 2.5367
H 0.3844 -1.2421 -1.4928
H -0.1093 -2.2238 -0.0655
H 1.3899 -2.6170 -0.9546
H 1.1759 1.1360 1.5390
H 1.3517 1.9272 -0.8451
H -0.7887 2.1233 -2.0232
H -2.8142 0.9451 -1.1975
H -2.8016 -0.2675 0.9453

19
CS(=O)(=O)[C@H]1C=CC=CC1=O conformer 3, 20.6 kJ/mol
C -1.5194 1.7242 1.3461
S -0.2175 0.5382 1.4983
O 1.0245 1.2017 1.2404
O -0.4185 -0.1825 2.7155
C -0.5486 -0.6103 0.1144
C -0.5582 0.1430 -1.1733
C 0.5144 0.1397 -1.9767
C 1.6963 -0.6492 -1.6575
C 1.7181 -1.5083 -0.6218
C 0.5264 -1.6944 0.2126
O 0.3749 -2.6469 0.9465
H -1.4077 2.2730 0.4165
H -1.3907 2.3909 2.1960
H -2.4779 1.2165 1.4102
H -1.5092 -1.0592 0.3659
H -1.4406 0.7133 -1.4282
H 0.5090 0.7150 -2.8913
H 2.5602 -0.5592 -2.3013
H 2.5644 -2.1455 -0.4122

**N[C@@H]1C=C[C@H]([N+](=O)[O-])C=C1**

| conformer | shape | relative energy (kJ/mol) |
| --- | --- | --- |
| 1 | H11-N1-C2-C3 55°; C4-C5-N6-O7 -52° | 0.0 |
| 2 | H11-N1-C2-C3 -61°; C4-C5-N6-O7 -64° | 13.8 |

18
N[C@@H]1C=C[C@H]([N+](=O)[O-])C=C1 conformer 1, 0.0 kJ/mol
N -2.2586 -0.6297 -0.7402
C -1.2772 -0.8440 0.3311
C -0.9308 0.4151 1.0698
C 0.2715 0.9858 1.0462
C 1.4225 0.3870 0.3104
N 1.8087 1.3223 -0.8377
O 0.9211 1.6798 -1.5914
O 2.9867 1.6291 -0.9308
C 1.1388 -0.9527 -0.2890
C -0.0742 -1.4996 -0.2721
H -1.9105 0.0887 -1.3649
H -3.1318 -0.2924 -0.3552
H -1.7359 -1.5489 1.0305
H -1.7364 0.8919 1.6161
H 0.4530 1.9206 1.5599
H 2.3253 0.3672 0.9168
H 1.9706 -1.4597 -0.7598
H -0.2427 -2.4606 -0.7397

18
N[C@@H]1C=C[C@H]([N+](=O)[O-])C=C1 conformer 2, 13.8 kJ/mol
N -0.4414 2.5451 0.2954
C -0.0026 1.4216 -0.5406
C -1.1383 0.4614 -0.7121
C -1.0368 -0.8515 -0.5286
C 0.2437 -1.5056 -0.1227
N -0.0425 -2.4299 1.0517
O -0.4282 -1.9168 2.0855
O 0.1339 -3.6263 0.8730
C 1.3069 -0.5385 0.2835
C 1.1884 0.7719 0.0924
H -1.2116 3.0281 -0.1499
H 0.3073 3.2202 0.3880
H 0.2999 1.7564 -1.5449
H -2.0871 0.8839 -1.0204
H -1.8882 -1.5004 -0.6848
H 0.6001 -2.1942 -0.8875
H 2.1991 -0.9539 0.7327
H 1.9973 1.4284 0.3893